Enthalpies of homolysis (computed, isolated molecules, 298.15 K, from a machine-learned potential, ±0.5 kcal/mol)

C#CC1(CNc2ccccc2C(C)=O)CN1

| bond | radicals formed | enthalpy of homolysis (kcal/mol) |
| --- | --- | --- |
| C-H | [C]#CC1(CNc2ccccc2C(C)=O)CN1 + hydrogen atom, [H] | 131.7 |
| C-C | [C]#C + CC(=O)c1ccccc1NC[C]1CN1 | 128.7 |
| C-H | C#CC1(CNc2cc[c]cc2C(C)=O)CN1 + hydrogen atom, [H] | 114.1 |
| C-H | C#CC1(CNc2[c]cccc2C(C)=O)CN1 + hydrogen atom, [H] | 112.5 |
| C-H | C#CC1(CNc2c[c]ccc2C(C)=O)CN1 + hydrogen atom, [H] | 112.1 |
| C-H | C#CC1(CNc2ccc[c]c2C(C)=O)CN1 + hydrogen atom, [H] | 110.9 |
| C-H | C#CC1(CNc2ccccc2C(C)=O)[CH]N1 + hydrogen atom, [H] | 105.2 |
| C-N | C#CC1(C[NH])CN1 + CC(=O)c1[c]cccc1 | 103.2 |
| C-C | C#CC1(CNc2[c]cccc2)CN1 + acetyl radical, C[C]=O | 101.1 |
| C-H | C#CC1(CNc2ccccc2C([CH2])=O)CN1 + hydrogen atom, [H] | 97.0 |
| N-H | C#CC1(CNc2ccccc2C(C)=O)C[N]1 + hydrogen atom, [H] | 95.2 |
| N-H | C#CC1(C[N]c2ccccc2C(C)=O)CN1 + hydrogen atom, [H] | 95.1 |
| C-H | C#CC1([CH]Nc2ccccc2C(C)=O)CN1 + hydrogen atom, [H] | 88.3 |
| C-C | C#CC1(CNc2ccccc2[C]=O)CN1 + methyl radical, [CH3] | 84.1 |
| C-C | C#C[C]1CN1 + [CH2]Nc1ccccc1C(C)=O | 79.6 |
| C-N | C#CC1([CH2])CN1 + CC(=O)c1ccccc1[NH] | 77.5 |

C#CC1(Cl)CC(NC)(NO)CCC1(Cl)OC(F)(F)F

| bond | radicals formed | enthalpy of homolysis (kcal/mol) |
| --- | --- | --- |
| C-H | [C]#CC1(Cl)CC(NC)(NO)CCC1(Cl)OC(F)(F)F + hydrogen atom, [H] | 135.1 |
| C-F | C#CC1(Cl)CC(NC)(NO)CCC1(Cl)O[C](F)F + fluorine atom, [F] | 127.4 |
| C-C | [C]#C + CNC1(NO)CCC(Cl)(OC(F)(F)F)[C](Cl)C1 | 114.5 |
| C-H | C#CC1(Cl)CC(NC)(NO)[CH]CC1(Cl)OC(F)(F)F + hydrogen atom, [H] | 101.9 |
| C-H | C#CC1(Cl)CC(NC)(NO)C[CH]C1(Cl)OC(F)(F)F + hydrogen atom, [H] | 99.9 |
| C-H | C#CC1(Cl)[CH]C(NC)(NO)CCC1(Cl)OC(F)(F)F + hydrogen atom, [H] | 99.8 |
| C-O | C#CC1(Cl)CC(NC)(NO)CCC1([O])Cl + F[C](F)F | 98.6 |
| N-H | C#CC1(Cl)CC([N]C)(NO)CCC1(Cl)OC(F)(F)F + hydrogen atom, [H] | 98.6 |
| C-H | C#CC1(Cl)CC(N[CH2])(NO)CCC1(Cl)OC(F)(F)F + hydrogen atom, [H] | 95.3 |
| C-O | C#CC1(Cl)CC(NC)(NO)CC[C]1Cl + [O]C(F)(F)F | 90.4 |
| C-N | C#CC1(Cl)CC([NH])(NO)CCC1(Cl)OC(F)(F)F + methyl radical, [CH3] | 84.3 |
| N-H | C#CC1(Cl)CC([N]O)(NC)CCC1(Cl)OC(F)(F)F + hydrogen atom, [H] | 83.6 |
| C-N | C#CC1(Cl)C[C](NO)CCC1(Cl)OC(F)(F)F + C[NH] | 80.3 |
| C-Cl | C#CC1(Cl)CC(NC)(NO)CC[C]1OC(F)(F)F + chlorine atom, [Cl] | 78.9 |
| O-H | C#CC1(Cl)CC(NC)(N[O])CCC1(Cl)OC(F)(F)F + hydrogen atom, [H] | 76.6 |
| C-Cl | C#C[C]1CC(NC)(NO)CCC1(Cl)OC(F)(F)F + chlorine atom, [Cl] | 65.5 |
| C-N | C#CC1(Cl)C[C](NC)CCC1(Cl)OC(F)(F)F + [NH]O | 65.1 |
| N-O | C#CC1(Cl)CC([NH])(NC)CCC1(Cl)OC(F)(F)F + hydroxyl radical, [OH] | 64.5 |

C#CC1(Cl)CNOC1

| bond | radicals formed | enthalpy of homolysis (kcal/mol) |
| --- | --- | --- |
| C-H | [C]#CC1(Cl)CNOC1 + hydrogen atom, [H] | 134.0 |
| C-C | [C]#C + Cl[C]1CNOC1 | 120.0 |
| C-H | C#CC1(Cl)[CH]NOC1 + hydrogen atom, [H] | 93.3 |
| C-H | C#CC1(Cl)[CH]ONC1 + hydrogen atom, [H] | 91.4 |
| N-H | C#CC1(Cl)C[N]OC1 + hydrogen atom, [H] | 80.5 |
| C-Cl | C#C[C]1CNOC1 + chlorine atom, [Cl] | 69.4 |

C#CC1(F)CC1CO

| bond | radicals formed | enthalpy of homolysis (kcal/mol) |
| --- | --- | --- |
| C-C | [C]#C + OCC1C[C]1F | 132.6 |
| C-H | [C]#CC1(F)CC1CO + hydrogen atom, [H] | 130.7 |
| C-H | C#CC1(F)[CH]C1CO + hydrogen atom, [H] | 109.7 |
| C-F | C#C[C]1CC1CO + fluorine atom, [F] | 109.1 |
| C-H | C#CC1(F)C[C]1CO + hydrogen atom, [H] | 108.3 |
| O-H | C#CC1(F)CC1C[O] + hydrogen atom, [H] | 106.8 |
| C-C | C#CC1(F)[CH]C1 + [CH2]O | 97.5 |
| C-H | C#CC1(F)CC1[CH]O + hydrogen atom, [H] | 94.5 |
| C-O | C#CC1(F)CC1[CH2] + hydroxyl radical, [OH] | 92.6 |